Reaction enthalpies from bond strengths, calculated (gas phase, 298.15 K, bond dissociation enthalpies in kJ/mol, from a machine-learned potential, ±2 kJ/mol):

C=CCOCC=Cc1ccc(Cl)cc1 + bromine (BrBr) → C=CCOCBr + Clc1ccc(C=CBr)cc1; broken C-C in C=CCOCC=Cc1ccc(Cl)cc1 408.1, Br-Br in bromine (BrBr) 192.5; formed C-Br in C=CCOCBr 292.5, C-Br in Clc1ccc(C=CBr)cc1 333.3; ΔH 600.6 - 625.8 = -25.2 kJ/mol

NC(O)Cc1ncno1 + chlorine (ClCl) → NC(O)Cc1nc(Cl)no1 + hydrogen chloride (Cl); broken C-H in NC(O)Cc1ncno1 498.5, Cl-Cl in chlorine (ClCl) 242.0; formed C-Cl in NC(O)Cc1nc(Cl)no1 415.3, H-Cl in hydrogen chloride (Cl) 431.1; ΔH 740.5 - 846.4 = -105.9 kJ/mol